## Calculated deprotonation enthalpies of Fc1ncccc1S (isolated molecules, 298.15 K, from a machine-learned potential, ±0.5 kcal/mol)

| ion formed | atom | deprotonation enthalpy (kcal/mol) |
| --- | --- | --- |
| Fc1ncccc1[S-] | S | 332.6 |